Reaction energies, calculated (gas phase, 298.15 K, ±4 kJ/mol)

| reaction | ΔH (kJ/mol) | Gibbs energy of reaction (kJ/mol) |
| --- | --- | --- |
| C=C(COC=COC(C)=O)c1ccncc1 + water, O → C=C(COCC(O)OC(C)=O)c1ccncc1 | -70.0 | -24.0 |
| C=C(COC=COC(C)=O)c1ccncc1 + hydrogen, [H][H] → CC(=O)OC=COCC(C)c1ccncc1 | -119.9 | -88.7 |
| C=C(COC=COC(C)=O)c1ccncc1 + methane, C → C=CCOC=COC(C)=O + Cc1ccncc1 | 26.4 | 6.8 |
| C=C(COC=COC(C)=O)c1ccncc1 + methane, C → C=Cc1ccncc1 + CCOC=COC(C)=O | 13.5 | -4.7 |
| C=C(COC=COC(C)=O)c1ccncc1 + 1,3-butadiene, C=CC=C → CC(=O)OC=COCC1(c2ccncc2)CC=CCC1 | -159.9 | -99.2 |
| C=C(COC=COC(C)=O)c1ccncc1 + bromine, BrBr → C=C(COC(Br)C(Br)OC(C)=O)c1ccncc1 | -123.9 | -76.1 |
| C=C(COC=COC(C)=O)c1ccncc1 + hydrogen chloride, Cl → CC(=O)OC=COCC(C)(Cl)c1ccncc1 | -57.7 | -15.0 |
| C=C(COC=COC(C)=O)c1ccncc1 + hydrogen bromide, Br → C=C(COC(Br)COC(C)=O)c1ccncc1 | -85.1 | -40.5 |
| C=C(COC=COC(F)(F)F)C(C)=O + chlorine, ClCl → C=C(COC=COC(F)(F)F)C(=O)CCl + hydrogen chloride, Cl | -98.4 | -96.5 |
| C=C(COC=COC(F)(F)F)C(C)=O + bromine, BrBr → C=C(COC(Br)C(Br)OC(F)(F)F)C(C)=O | -115.9 | -65.4 |
| C=C(COC=COC(F)(F)F)C(C)=O + bromine, BrBr → CC(=O)C(Br)(CBr)COC=COC(F)(F)F | -102.9 | -52.3 |
| C=C(COC=COC(F)(F)F)C(C)=O + methane, C → C=C(C)C(C)=O + COC=COC(F)(F)F | 18.2 | 5.8 |
| C=C(COC=COC(F)(F)F)C(C)=O + 1,3-butadiene, C=CC=C → C=C(COC1CC=CCC1OC(F)(F)F)C(C)=O | -186.0 | -122.0 |
| C=C(COC=COC(F)(F)F)C(C)=O + water, O → CC(=O)C(CO)COC=COC(F)(F)F | -28.1 | 17.6 |
| C=C(COC=COC(F)(F)F)C(C)=O + methanol, CO → C=C(COC=COC(F)(F)F)C(C)(O)OC | -26.4 | 30.0 |
| C=C(COC=COC(F)(F)F)C(C)=O + methane, C → C=C(C)COC=COC(F)(F)F + acetaldehyde, CC=O | 39.1 | 27.5 |